A distorted molecule: computed positions (Å) and forces (eV/Å, ±0.009); atoms in the order of the SMILES, hydrogens last

[SiH3][C@H]1CC[C@@H](c2cccs2)C1

Energy above the relaxed shape: 0.338 eV

atom x y z Fx Fy Fz
Si1 0.893 -2.307 -2.643 -1.410 0.812 0.812
C2 1.058 -0.702 -1.666 1.889 0.035 -0.682
C3 0.231 0.492 -2.206 -0.258 -0.128 0.007
C4 -0.551 1.023 -0.970 -0.098 0.029 -1.366
C5 0.275 0.579 0.211 0.748 1.318 0.864
C6 -0.403 0.706 1.541 0.355 0.034 0.151
C7 0.037 1.419 2.634 -2.501 -1.420 -0.157
C8 -0.898 1.292 3.737 2.666 1.606 -0.133
C9 -1.937 0.536 3.458 -2.745 -1.852 0.458
S10 -1.896 -0.104 1.880 0.273 0.037 -0.421
C11 0.713 -0.798 -0.189 -0.491 -1.537 0.264
H12 1.608 -3.394 -2.042 0.562 -0.596 0.330
H13 1.269 -2.131 -4.014 0.324 0.107 -0.807
H14 -0.559 -2.642 -2.587 0.145 -0.078 -0.118
H15 2.160 -0.442 -1.762 -1.071 -0.105 0.214
H16 -0.439 0.218 -3.020 -0.228 -0.155 0.082
H17 0.888 1.230 -2.656 0.106 0.246 0.260
H18 -1.529 0.534 -0.942 0.044 -0.010 0.103
H19 -0.733 2.091 -1.069 0.066 0.044 0.339
H20 1.190 1.218 0.286 -0.545 -0.292 -0.155
H21 0.891 2.010 2.609 1.334 0.845 0.126
H22 -0.719 1.775 4.673 -0.083 0.130 0.430
H23 -2.768 0.212 4.113 0.739 0.465 -0.476
H24 1.489 -1.247 0.431 0.184 0.305 -0.045
H25 -0.144 -1.479 -0.051 -0.007 0.157 -0.078